Reaction thermochemistry (computed, isolated molecules, 298.15 K, ±2 kJ/mol)

{"reaction": "CC(C)CCO + chlorine, ClCl = CC(C)CC(O)Cl + hydrogen chloride, Cl", "heat_of_reaction_kj_per_mol": -147.6}
{"reaction": "CC(C)CCO + methane, C = ethane, CC + 1-butanol, CCCCO", "heat_of_reaction_kj_per_mol": 16.3}